Bond lengths and angles of C=C[C@H]1C[C@H](S(N)(=O)=O)C[C@@]2(C(=O)O)C[C@](C=O)(OC(F)(F)F)[C@@H]12 (computed, isolated molecules, atoms numbered as in the SMILES, hydrogens last):

bond: length (Å)
C1=C2: 1.333
C2-C3: 1.503
C3-C4: 1.529
C4-C5: 1.531
C5-S6: 1.784
S6-N7: 1.636
S6=O8: 1.429
S6=O9: 1.436
C5-C10: 1.528
C10-C11: 1.526
C11-C12: 1.511
C12=O13: 1.208
C12-O14: 1.340
C11-C15: 1.561
C15-C16: 1.541
C16-C17: 1.519
C17=O18: 1.206
C16-O19: 1.439
O19-C20: 1.342
C20-F21: 1.336
C20-F22: 1.340
C20-F23: 1.320
C16-C24: 1.553
C24-C3: 1.533
C24-C11: 1.557

angle: value (degrees)
C1-C2-C3: 126.4
C2-C3-C4: 113.8
C2-C3-C24: 109.6
C4-C3-C24: 114.0
C3-C4-C5: 113.7
C4-C5-S6: 110.9
C4-C5-C10: 111.0
S6-C5-C10: 113.3
C5-S6-N7: 102.1
C5-S6-O8: 108.7
C5-S6-O9: 107.8
N7-S6-O8: 106.8
N7-S6-O9: 110.2
O8-S6-O9: 119.8